Computed deprotonation enthalpy by substituent (isolated molecules, 298.15 K, machine-learned potential, ±0.5 kcal/mol)

substituent: molecule | product | deprotonation enthalpy (kcal/mol)
- 4-pyridyl: CC(Nc1ccncc1)C(=O)O | C[C-](Nc1ccncc1)C(=O)O | 354.9
- 2-furyl: CC(Nc1ccco1)C(=O)O | C[C-](Nc1ccco1)C(=O)O | 360.3
- 4-methoxyphenyl: COc1ccc(NC(C)C(=O)O)cc1 | COc1ccc(N[C-](C)C(=O)O)cc1 | 361.0
- ethynyl: C#CNC(C)C(=O)O | C#CN[C-](C)C(=O)O | 361.5
- methoxycarbonyl: COC(=O)NC(C)C(=O)O | COC(=O)N[C-](C)C(=O)O | 361.6
- H: CC(N)C(=O)O (alanine) | C[C-](N)C(=O)O | 370.4